## Computed enthalpies of isomers of C6H12O2S2 (isolated molecules, 298.15 K, machine-learned potential, ±0.02 eV)

| isomer | enthalpy above the lowest of these (eV) |
| --- | --- |
| CSCSC(=O)CCCO | 0.000 |
| COCCSC(=O)CSC | 0.486 |
| CSC/C=C/CS(C)(=O)=O | 0.726 |
| CS[C@H](CC=O)C[S@](C)=O | 1.036 |
| COCCC(=S)OCSC | 1.051 |